# Electron affinities of radicals, computed (isolated molecules, 298.15 K, ±0.4 kcal/mol)

| radical | anion | electron affinity (kcal/mol) |
| --- | --- | --- |
| N#C[CH]C1COO1 | N#C[CH-]C1COO1 | 57.7 |